# Bond strengths, calculated (gas phase, 298.15 K, ±1.9 kJ/mol)

## O=C(O)CC=CC(F)(F)F

bond: radicals formed | bond dissociation enthalpy (kJ/mol)
C-O: O=[C]CC=CC(F)(F)F + [OH] | 458.7
C-C: O=[C]O + [CH2]C=CC(F)(F)F | 324.5
C-C: [CH2]C(=O)O + [CH]=CC(F)(F)F | 411.2
C-C: [CH]=CCC(=O)O + F[C](F)F | 457.8
C-F: O=C(O)CC=C[C](F)F + [F] | 486.5
O-H: [O]C(=O)CC=CC(F)(F)F + [H] | 463.4
C-H: O=C(O)[CH]C=CC(F)(F)F + [H] | 350.5
C-H: O=C(O)C[C]=CC(F)(F)F + [H] | 461.3
C-H: O=C(O)CC=[C]C(F)(F)F + [H] | 476.4

## O=C(O)CC=CCCc1ccccc1

C-O: O=[C]CC=CCCc1ccccc1 + [OH] | 458.0
C-C: O=[C]O + [CH2]C=CCCc1ccccc1 | 329.6
C-C: [CH2]C(=O)O + [CH]=CCCc1ccccc1 | 409.6
C-C: [CH]=CCC(=O)O + [CH2]Cc1ccccc1 | 429.7
C-C: [CH2]C=CCC(=O)O + [CH2]c1ccccc1 | 267.9
C-C: [CH2]CC=CCC(=O)O + [c]1ccccc1 | 434.9
O-H: [O]C(=O)CC=CCCc1ccccc1 + [H] | 456.9
C-H: O=C(O)[CH]C=CCCc1ccccc1 + [H] | 341.4
C-H: O=C(O)C[C]=CCCc1ccccc1 + [H] | 455.7
C-H: O=C(O)CC=[C]CCc1ccccc1 + [H] | 451.6
C-H: O=C(O)CC=C[CH]Cc1ccccc1 + [H] | 361.0
C-H: O=C(O)CC=CC[CH]c1ccccc1 + [H] | 372.7
C-H: O=C(O)CC=CCCc1[c]cccc1 + [H] | 472.1
C-H: O=C(O)CC=CCCc1c[c]ccc1 + [H] | 471.7
C-H: O=C(O)CC=CCCc1cc[c]cc1 + [H] | 471.5

## O=C(O)CC=CCCl

C-O: O=[C]CC=CCCl + [OH] | 457.6
C-C: O=[C]O + [CH2]C=CCCl | 323.8
C-C: [CH2]C(=O)O + [CH]=CCCl | 408.2
C-C: [CH]=CCC(=O)O + [CH2]Cl | 417.2
C-Cl: [CH2]C=CCC(=O)O + [Cl] | 291.9
O-H: [O]C(=O)CC=CCCl + [H] | 460.5
C-H: O=C(O)[CH]C=CCCl + [H] | 341.2
C-H: O=C(O)C[C]=CCCl + [H] | 460.9
C-H: O=C(O)CC=[C]CCl + [H] | 456.8
C-H: O=C(O)CC=C[CH]Cl + [H] | 353.6

## O=CC=CCBr

C-C: [CH]=O + [CH]=CCBr | 407.4
C-C: [CH]=CC=O + [CH2]Br | 424.5
C-Br: [CH2]C=CC=O + [Br] | 220.6
C-H: O=[C]C=CCBr + [H] | 379.3
C-H: O=C[C]=CCBr + [H] | 463.0
C-H: O=CC=[C]CBr + [H] | 450.7
C-H: O=CC=C[CH]Br + [H] | 347.4

## O=CC=CCC1CC1

C-C: [CH]=O + [CH]=CCC1CC1 | 412.1
C-C: [CH]=CC=O + [CH2]C1CC1 | 419.9
C-C: [CH2]C=CC=O + [CH]1CC1 | 343.5
C-H: O=[C]C=CCC1CC1 + [H] | 377.9
C-H: O=C[C]=CCC1CC1 + [H] | 473.1
C-H: O=CC=[C]CC1CC1 + [H] | 454.5
C-H: O=CC=C[CH]C1CC1 + [H] | 337.1
C-H: O=CC=CC[C]1CC1 + [H] | 446.7
C-H: O=CC=CCC1[CH]C1 + [H] | 456.3

## O=CC=CCCc1ccccc1

C-C: [CH]=O + [CH]=CCCc1ccccc1 | 411.4
C-C: [CH]=CC=O + [CH2]Cc1ccccc1 | 433.1
C-C: [CH2]C=CC=O + [CH2]c1ccccc1 | 255.0
C-C: [CH2]CC=CC=O + [c]1ccccc1 | 432.4
C-H: O=[C]C=CCCc1ccccc1 + [H] | 378.2
C-H: O=C[C]=CCCc1ccccc1 + [H] | 471.8
C-H: O=CC=[C]CCc1ccccc1 + [H] | 453.5
C-H: O=CC=C[CH]Cc1ccccc1 + [H] | 351.2
C-H: O=CC=CC[CH]c1ccccc1 + [H] | 370.9
C-H: O=CC=CCCc1[c]cccc1 + [H] | 471.5
C-H: O=CC=CCCc1c[c]ccc1 + [H] | 471.1
C-H: O=CC=CCCc1cc[c]cc1 + [H] | 472.8

## O=CC=CC[N+](=O)[O-]

C-C: [CH]=O + [CH]=CC[N+](=O)[O-] | 403.3
C-C: [CH]=CC=O + [CH2][N+](=O)[O-] | 419.3
C-H: O=[C]C=CC[N+](=O)[O-] + [H] | 380.7
C-H: O=C[C]=CC[N+](=O)[O-] + [H] | 473.9
C-H: O=CC=[C]C[N+](=O)[O-] + [H] | 464.4
C-H: O=CC=C[CH][N+](=O)[O-] + [H] | 345.2
C-N: [CH2]C=CC=O + O=[N+][O-] | 173.2

## O=CCC=CC(=O)O

C-C: [CH]=O + [CH2]C=CC(=O)O | 276.5
C-C: [CH2]C=O + [CH]=CC(=O)O | 397.8
C-C: [CH]=CCC=O + O=[C]O | 439.5
C-O: O=[C]C=CCC=O + [OH] | 456.2
C-H: O=[C]CC=CC(=O)O + [H] | 375.4
C-H: O=C[CH]C=CC(=O)O + [H] | 337.8
C-H: O=CC[C]=CC(=O)O + [H] | 456.5
C-H: O=CCC=[C]C(=O)O + [H] | 470.9
O-H: [O]C(=O)C=CCC=O + [H] | 460.4